Effects of one substituent (calculated, gas phase, 298.15 K, ±0.6 kcal/mol)

Bond dissociation enthalpy:

substituent	molecule	product	bond dissociation enthalpy (kcal/mol)
mercapto	CC(=O)Oc1cnccc1S	CC(=O)Oc1[c]nccc1S + [H]	107.6
isopropyl	CC(=O)Oc1cnccc1C(C)C	CC(=O)Oc1[c]nccc1C(C)C + [H]	107.8
methyl	CC(=O)Oc1cnccc1C	CC(=O)Oc1[c]nccc1C + [H]	108.0
phenyl	CC(=O)Oc1cnccc1-c1ccccc1	CC(=O)Oc1[c]nccc1-c1ccccc1 + [H]	108.2
cyano	CC(=O)Oc1cnccc1C#N	CC(=O)Oc1[c]nccc1C#N + [H]	108.7

substituent	molecule	product	bond dissociation enthalpy (kcal/mol)
carboxy	O=C(O)c1cccc(Cc2ccccc2)c1	O=C(O)c1cc[c]c(Cc2ccccc2)c1 + [H]	112.9
vinyl	C=Cc1cccc(Cc2ccccc2)c1	C=Cc1cc[c]c(Cc2ccccc2)c1 + [H]	113.0
cyclopropyl	c1ccc(Cc2cccc(C3CC3)c2)cc1	[c]1ccc(C2CC2)cc1Cc1ccccc1 + [H]	113.0
acetamido	CC(=O)Nc1cccc(Cc2ccccc2)c1	CC(=O)Nc1cc[c]c(Cc2ccccc2)c1 + [H]	113.2
hydroxy	Oc1cccc(Cc2ccccc2)c1	Oc1cc[c]c(Cc2ccccc2)c1 + [H]	113.7

Proton affinity:

substituent	molecule	product	proton affinity (kcal/mol)
formyl	CC(=O)NN1CCOC(C=O)C1	CC(=O)N[NH+]1CCOC(C=O)C1	220.1
vinyl	C=CC1CN(NC(C)=O)CCO1	C=CC1C[NH+](NC(C)=O)CCO1	221.9
methyl	CC(=O)NN1CCOC(C)C1	CC(=O)N[NH+]1CCOC(C)C1	222.4
tert-butyl	CC(=O)NN1CCOC(C(C)(C)C)C1	CC(=O)N[NH+]1CCOC(C(C)(C)C)C1	224.2
acetamido	CC(=O)NC1CN(NC(C)=O)CCO1	CC(=O)NC1C[NH+](NC(C)=O)CCO1	229.8